Proton affinities, computed (isolated molecules, 298.15 K, machine-learned potential, ±0.6 kcal/mol)

CC#CCOCC(C)(C)C:

| ion formed | atom | proton affinity (kcal/mol) |
| --- | --- | --- |
| CC#CC[OH+]CC(C)(C)C | O | 201.0 |

CC(C)(C)C1CC(Cc2ccccc2)CO1:

| ion formed | atom | proton affinity (kcal/mol) |
| --- | --- | --- |
| CC(C)(C)C1CC(Cc2ccccc2)C[OH+]1 | O | 206.7 |